Calculated effects of one substituent (isolated molecules, 298.15 K, ±2 kJ/mol)

Bond dissociation enthalpy

substituent      molecule                             product                                        bond dissociation enthalpy (kJ/mol)
cyano            N#Cc1cccc(C(=O)NCC(=O)O)c1           N#Cc1cccc(C([NH])=O)c1 + [CH2]C(=O)O           382
fluoro           O=C(O)CNC(=O)c1cccc(F)c1             [CH2]C(=O)O + [NH]C(=O)c1cccc(F)c1             381
carbamoyl        NC(=O)c1cccc(C(=O)NCC(=O)O)c1        [NH]C(=O)c1cccc(C(N)=O)c1 + [CH2]C(=O)O        381
vinyl            C=Cc1cccc(C(=O)NCC(=O)O)c1           C=Cc1cccc(C([NH])=O)c1 + [CH2]C(=O)O           380
methylthio       CSc1cccc(C(=O)NCC(=O)O)c1            CSc1cccc(C([NH])=O)c1 + [CH2]C(=O)O            380
aminomethyl      NCc1cccc(C(=O)NCC(=O)O)c1            [NH]C(=O)c1cccc(CN)c1 + [CH2]C(=O)O            376
ethyl            CCc1cccc(C(=O)NCC(=O)O)c1            CCc1cccc(C([NH])=O)c1 + [CH2]C(=O)O            380
acetoxy          CC(=O)Oc1cccc(C(=O)NCC(=O)O)c1       CC(=O)Oc1cccc(C([NH])=O)c1 + [CH2]C(=O)O       381
acetamido        CC(=O)Nc1cccc(C(=O)NCC(=O)O)c1       CC(=O)Nc1cccc(C([NH])=O)c1 + [CH2]C(=O)O       377
hydroxy          O=C(O)CNC(=O)c1cccc(O)c1             [CH2]C(=O)O + [NH]C(=O)c1cccc(O)c1             381
ethynyl          C#Cc1cccc(C(=O)NCC(=O)O)c1           C#Cc1cccc(C([NH])=O)c1 + [CH2]C(=O)O           381
bromo            O=C(O)CNC(=O)c1cccc(Br)c1            [CH2]C(=O)O + [NH]C(=O)c1cccc(Br)c1            381
H                O=C(O)CNC(=O)c1ccccc1                [CH2]C(=O)O + [NH]C(=O)c1ccccc1                380
trifluoromethyl  O=C(O)CNC(=O)c1cccc(C(F)(F)F)c1      [CH2]C(=O)O + [NH]C(=O)c1cccc(C(F)(F)F)c1      381
carboxy          O=C(O)CNC(=O)c1cccc(C(=O)O)c1        [CH2]C(=O)O + [NH]C(=O)c1cccc(C(=O)O)c1        377
methoxycarbonyl  COC(=O)c1cccc(C(=O)NCC(=O)O)c1       COC(=O)c1cccc(C([NH])=O)c1 + [CH2]C(=O)O       380
hydroxymethyl    O=C(O)CNC(=O)c1cccc(CO)c1            [CH2]C(=O)O + [NH]C(=O)c1cccc(CO)c1            380
chloro           O=C(O)CNC(=O)c1cccc(Cl)c1            [CH2]C(=O)O + [NH]C(=O)c1cccc(Cl)c1            381
mercapto         O=C(O)CNC(=O)c1cccc(S)c1             [CH2]C(=O)O + [NH]C(=O)c1cccc(S)c1             381
amino            Nc1cccc(C(=O)NCC(=O)O)c1             [NH]C(=O)c1cccc(N)c1 + [CH2]C(=O)O             380
methylsulfonyl   CS(=O)(=O)c1cccc(C(=O)NCC(=O)O)c1    CS(=O)(=O)c1cccc(C([NH])=O)c1 + [CH2]C(=O)O    382
dimethylamino    CN(C)c1cccc(C(=O)NCC(=O)O)c1         CN(C)c1cccc(C([NH])=O)c1 + [CH2]C(=O)O         380
nitro            O=C(O)CNC(=O)c1cccc([N+](=O)[O-])c1  [CH2]C(=O)O + [NH]C(=O)c1cccc([N+](=O)[O-])c1  383
isopropyl        CC(C)c1cccc(C(=O)NCC(=O)O)c1         CC(C)c1cccc(C([NH])=O)c1 + [CH2]C(=O)O         379
formyl           O=Cc1cccc(C(=O)NCC(=O)O)c1           [NH]C(=O)c1cccc(C=O)c1 + [CH2]C(=O)O           381
acetyl           CC(=O)c1cccc(C(=O)NCC(=O)O)c1        CC(=O)c1cccc(C([NH])=O)c1 + [CH2]C(=O)O        381
methoxy          COc1cccc(C(=O)NCC(=O)O)c1            COc1cccc(C([NH])=O)c1 + [CH2]C(=O)O            380
cyclopropyl      O=C(O)CNC(=O)c1cccc(C2CC2)c1         [CH2]C(=O)O + [NH]C(=O)c1cccc(C2CC2)c1         380
methyl           Cc1cccc(C(=O)NCC(=O)O)c1             Cc1cccc(C([NH])=O)c1 + [CH2]C(=O)O             380
tert-butyl       CC(C)(C)c1cccc(C(=O)NCC(=O)O)c1      CC(C)(C)c1cccc(C([NH])=O)c1 + [CH2]C(=O)O      380

substituent      molecule                            product                                     bond dissociation enthalpy (kJ/mol)
H                CNC(=O)c1cccc(C(C)C)c1              CNC(=O)c1c[c]cc(C(C)C)c1 + [H]              471
acetamido        CC(=O)NCNC(=O)c1cccc(C(C)C)c1       CC(=O)NCNC(=O)c1c[c]cc(C(C)C)c1 + [H]       471
ethyl            CCCNC(=O)c1cccc(C(C)C)c1            CCCNC(=O)c1c[c]cc(C(C)C)c1 + [H]            471
methylthio       CSCNC(=O)c1cccc(C(C)C)c1            CSCNC(=O)c1c[c]cc(C(C)C)c1 + [H]            471
dimethylamino    CC(C)c1cccc(C(=O)NCN(C)C)c1         CC(C)c1c[c]cc(C(=O)NCN(C)C)c1 + [H]         471
aminomethyl      CC(C)c1cccc(C(=O)NCCN)c1            CC(C)c1c[c]cc(C(=O)NCCN)c1 + [H]            471
formyl           CC(C)c1cccc(C(=O)NCC=O)c1           CC(C)c1c[c]cc(C(=O)NCC=O)c1 + [H]           472
hydroxymethyl    CC(C)c1cccc(C(=O)NCCO)c1            CC(C)c1c[c]cc(C(=O)NCCO)c1 + [H]            472
isopropyl        CC(C)CNC(=O)c1cccc(C(C)C)c1         CC(C)CNC(=O)c1c[c]cc(C(C)C)c1 + [H]         471
amino            CC(C)c1cccc(C(=O)NCN)c1             CC(C)c1c[c]cc(C(=O)NCN)c1 + [H]             471
acetyl           CC(=O)CNC(=O)c1cccc(C(C)C)c1        CC(=O)CNC(=O)c1c[c]cc(C(C)C)c1 + [H]        471
fluoro           CC(C)c1cccc(C(=O)NCF)c1             CC(C)c1c[c]cc(C(=O)NCF)c1 + [H]             472
acetoxy          CC(=O)OCNC(=O)c1cccc(C(C)C)c1       CC(=O)OCNC(=O)c1c[c]cc(C(C)C)c1 + [H]       472
hydroxy          CC(C)c1cccc(C(=O)NCO)c1             CC(C)c1c[c]cc(C(=O)NCO)c1 + [H]             472
cyano            CC(C)c1cccc(C(=O)NCC#N)c1           CC(C)c1c[c]cc(C(=O)NCC#N)c1 + [H]           472
chloro           CC(C)c1cccc(C(=O)NCCl)c1            CC(C)c1c[c]cc(C(=O)NCCl)c1 + [H]            472
cyclopropyl      CC(C)c1cccc(C(=O)NCC2CC2)c1         CC(C)c1c[c]cc(C(=O)NCC2CC2)c1 + [H]         471
tert-butyl       CC(C)c1cccc(C(=O)NCC(C)(C)C)c1      CC(C)c1c[c]cc(C(=O)NCC(C)(C)C)c1 + [H]      471
methyl           CCNC(=O)c1cccc(C(C)C)c1             CCNC(=O)c1c[c]cc(C(C)C)c1 + [H]             471
bromo            CC(C)c1cccc(C(=O)NCBr)c1            CC(C)c1c[c]cc(C(=O)NCBr)c1 + [H]            472
carboxy          CC(C)c1cccc(C(=O)NCC(=O)O)c1        CC(C)c1c[c]cc(C(=O)NCC(=O)O)c1 + [H]        471
mercapto         CC(C)c1cccc(C(=O)NCS)c1             CC(C)c1c[c]cc(C(=O)NCS)c1 + [H]             472
ethynyl          C#CCNC(=O)c1cccc(C(C)C)c1           C#CCNC(=O)c1c[c]cc(C(C)C)c1 + [H]           472
methylsulfonyl   CC(C)c1cccc(C(=O)NCS(C)(=O)=O)c1    CC(C)c1c[c]cc(C(=O)NCS(C)(=O)=O)c1 + [H]    472
methoxy          COCNC(=O)c1cccc(C(C)C)c1            COCNC(=O)c1c[c]cc(C(C)C)c1 + [H]            472
carbamoyl        CC(C)c1cccc(C(=O)NCC(N)=O)c1        CC(C)c1c[c]cc(C(=O)NCC(N)=O)c1 + [H]        472
trifluoromethyl  CC(C)c1cccc(C(=O)NCC(F)(F)F)c1      CC(C)c1c[c]cc(C(=O)NCC(F)(F)F)c1 + [H]      472
vinyl            C=CCNC(=O)c1cccc(C(C)C)c1           C=CCNC(=O)c1c[c]cc(C(C)C)c1 + [H]           471
methoxycarbonyl  COC(=O)CNC(=O)c1cccc(C(C)C)c1       COC(=O)CNC(=O)c1c[c]cc(C(C)C)c1 + [H]       471
nitro            CC(C)c1cccc(C(=O)NC[N+](=O)[O-])c1  CC(C)c1c[c]cc(C(=O)NC[N+](=O)[O-])c1 + [H]  472

Deprotonation enthalpy

substituent      molecule                        product                             deprotonation enthalpy (kJ/mol)
acetoxy          CC(=O)CS(=O)(=O)NCOC(C)=O       CC(=O)[CH-]S(=O)(=O)NCOC(C)=O       1416
methoxy          COCNS(=O)(=O)CC(C)=O            COCNS(=O)(=O)[CH-]C(C)=O            1423
fluoro           CC(=O)CS(=O)(=O)NCF             CC(=O)[CH-]S(=O)(=O)NCF             1406
aminomethyl      CC(=O)CS(=O)(=O)NCCN            CC(=O)[CH-]S(=O)(=O)NCCN            1431
methyl           CCNS(=O)(=O)CC(C)=O             CCNS(=O)(=O)[CH-]C(C)=O             1422
cyclopropyl      CC(=O)CS(=O)(=O)NCC1CC1         CC(=O)[CH-]S(=O)(=O)NCC1CC1         1432
H                CNS(=O)(=O)CC(C)=O              CNS(=O)(=O)[CH-]C(C)=O              1430
methylsulfonyl   CC(=O)CS(=O)(=O)NCS(C)(=O)=O    CC(=O)[CH-]S(=O)(=O)NCS(C)(=O)=O    1376
formyl           CC(=O)CS(=O)(=O)NCC=O           CC(=O)[CH-]S(=O)(=O)NCC=O           1391
benzyl           CC(=O)CS(=O)(=O)NCCc1ccccc1     CC(=O)[CH-]S(=O)(=O)NCCc1ccccc1     1427
ethynyl          C#CCNS(=O)(=O)CC(C)=O           C#CCNS(=O)(=O)[CH-]C(C)=O           1416
isopropyl        CC(=O)CS(=O)(=O)NCC(C)C         CC(=O)[CH-]S(=O)(=O)NCC(C)C         1430
ethyl            CCCNS(=O)(=O)CC(C)=O            CCCNS(=O)(=O)[CH-]C(C)=O            1431
phenyl           CC(=O)CS(=O)(=O)NCc1ccccc1      CC(=O)[CH-]S(=O)(=O)NCc1ccccc1      1411
methoxycarbonyl  COC(=O)CNS(=O)(=O)CC(C)=O       COC(=O)CNS(=O)(=O)[CH-]C(C)=O       1424
methylthio       CSCNS(=O)(=O)CC(C)=O            CSCNS(=O)(=O)[CH-]C(C)=O            1410
amino            CC(=O)CS(=O)(=O)NCN             CC(=O)[CH-]S(=O)(=O)NCN             1436
dimethylamino    CC(=O)CS(=O)(=O)NCN(C)C         CC(=O)[CH-]S(=O)(=O)NCN(C)C         1422
hydroxy          CC(=O)CS(=O)(=O)NCO             CC(=O)[CH-]S(=O)(=O)NCO             1409
mercapto         CC(=O)CS(=O)(=O)NCS             CC(=O)[CH-]S(=O)(=O)NCS             1401
carboxy          CC(=O)CS(=O)(=O)NCC(=O)O        CC(=O)[CH-]S(=O)(=O)NCC(=O)O        1367
carbamoyl        CC(=O)CS(=O)(=O)NCC(N)=O        CC(=O)[CH-]S(=O)(=O)NCC(N)=O        1395
tert-butyl       CC(=O)CS(=O)(=O)NCC(C)(C)C      CC(=O)[CH-]S(=O)(=O)NCC(C)(C)C      1427
trifluoromethyl  CC(=O)CS(=O)(=O)NCC(F)(F)F      CC(=O)[CH-]S(=O)(=O)NCC(F)(F)F      1378
vinyl            C=CCNS(=O)(=O)CC(C)=O           C=CCNS(=O)(=O)[CH-]C(C)=O           1425
bromo            CC(=O)CS(=O)(=O)NCBr            CC(=O)[CH-]S(=O)(=O)NCBr            1400
chloro           CC(=O)CS(=O)(=O)NCCl            CC(=O)[CH-]S(=O)(=O)NCCl            1408
acetamido        CC(=O)CS(=O)(=O)NCNC(C)=O       CC(=O)[CH-]S(=O)(=O)NCNC(C)=O       1396
cyano            CC(=O)CS(=O)(=O)NCC#N           CC(=O)[CH-]S(=O)(=O)NCC#N           1386
nitro            CC(=O)CS(=O)(=O)NC[N+](=O)[O-]  CC(=O)[CH-]S(=O)(=O)NC[N+](=O)[O-]  1391
acetyl           CC(=O)CNS(=O)(=O)CC(C)=O        CC(=O)[CH-]S(=O)(=O)NCC(C)=O        1408
hydroxymethyl    CC(=O)CS(=O)(=O)NCCO            CC(=O)[CH-]S(=O)(=O)NCCO            1421